# Computed geometry and vibrations (gas phase, Å, at the energy minimum)

## O/N=C\c1cnnc(Br)c1, C5H4BrN3O

Vibrational wavenumbers, cm⁻¹: 39, 124, 134, 186, 270, 318, 354, 372, 441, 482, 505, 632, 701, 750, 776, 892, 914, 936, 951, 977, 1009, 1078, 1135, 1219, 1252, 1357, 1366, 1414, 1427, 1562, 1615, 1688, 3179, 3183, 3280, 3832
Zero-point energy: 241 kJ/mol
Entropy at 298.15 K (vibrations below 60 cm^-1 counted as 60): 398.0 J/(mol K)
Rotational constants (GHz): 1.620, 0.549, 0.410

14
O/N=C\c1cnnc(Br)c1
O -0.8553 1.4004 2.0100
N -1.3149 0.0999 2.1695
C -0.9480 -0.6845 1.2255
C -0.1408 -0.4438 0.0270
C 0.0671 -1.5428 -0.8267
N 0.7641 -1.5060 -1.9490
N 1.3305 -0.3523 -2.3288
C 1.1692 0.7060 -1.5608
Br 2.0042 2.2849 -2.1599
C 0.4459 0.7460 -0.3666
H -1.2137 1.8415 2.7840
H -1.3137 -1.6944 1.3615
H -0.3559 -2.5098 -0.5862
H 0.3614 1.6548 0.2004

## CC(C)[C@@H]1C[C@H](C(=O)c2ncno2)CCC[C@@H](F)N1, C13H20FN3O2

Vibrational wavenumbers, cm⁻¹: 35, 43, 46, 64, 82, 109, 121, 167, 175, 191, 216, 222, 242, 253, 258, 277, 290, 300, 329, 386, 408, 414, 479, 505, 527, 534, 569, 628, 633, 661, 661, 748, 776, 808, 843, 860, 883, 899, 920, 922, 926, 932, 970, 972, 981, 989, 997, 1009, 1041, 1056, 1081, 1108, 1115, 1125, 1163, 1179, 1184, 1201, 1212, 1239, 1246, 1260, 1279, 1281, 1304, 1325, 1337, 1343, 1347, 1362, 1377, 1380, 1398, 1400, 1410, 1413, 1421, 1434, 1442, 1479, 1488, 1488, 1490, 1497, 1502, 1503, 1510, 1511, 1537, 1594, 1770, 3023, 3029, 3030, 3033, 3037, 3037, 3038, 3041, 3062, 3075, 3079, 3093, 3100, 3108, 3112, 3116, 3118, 3124, 3277, 3581
Zero-point energy: 869 kJ/mol
Entropy at 298.15 K (vibrations below 60 cm^-1 counted as 60): 574.7 J/(mol K)
Rotational constants (GHz): 0.712, 0.204, 0.171

39
CC(C)[C@@H]1C[C@H](C(=O)c2ncno2)CCC[C@@H](F)N1
C 3.0357 1.2218 1.6970
C 2.8262 0.6785 0.2858
C 3.9217 -0.3189 -0.0737
C 1.4275 0.0794 0.0603
C 0.3416 1.1474 0.1845
C -1.0552 0.7038 -0.2429
C -1.9792 1.8949 -0.2648
O -1.7718 2.9550 0.2737
C -3.2671 1.6881 -1.0111
N -3.5928 0.6758 -1.7575
C -4.8445 1.0417 -2.1811
N -5.2630 2.1905 -1.7305
O -4.2041 2.6329 -0.9414
C -1.6911 -0.3695 0.6793
C -1.6776 -1.7859 0.1024
C -0.3667 -2.2581 -0.5177
C 0.8163 -2.2933 0.4225
F 1.8887 -2.8609 -0.3256
N 1.1666 -1.0441 0.9683
H 2.9696 0.4337 2.4500
H 2.3124 1.9931 1.9550
H 4.0313 1.6562 1.7810
H 2.9001 1.5216 -0.4068
H 3.7896 -0.7045 -1.0838
H 4.9010 0.1548 -0.0095
H 3.9207 -1.1751 0.6013
H 1.4276 -0.2970 -0.9669
H 0.6330 2.0093 -0.4214
H 0.2886 1.4951 1.2170
H -1.0380 0.3153 -1.2658
H -5.4543 0.4439 -2.8352
H -2.7351 -0.1165 0.8806
H -1.1703 -0.3358 1.6332
H -2.4422 -1.8441 -0.6742
H -1.9788 -2.4807 0.8902
H -0.1058 -1.6421 -1.3789
H -0.4985 -3.2690 -0.9025
H 0.6512 -2.9927 1.2425
H 1.8864 -1.1447 1.6668

## CC(C)[C@@H]1C[C@H](C(=O)c2ncno2)CCC[C@H](F)N1, C13H20FN3O2

Vibrational wavenumbers, cm⁻¹: 29, 42, 45, 64, 97, 114, 139, 170, 176, 186, 204, 222, 246, 255, 275, 291, 326, 352, 358, 372, 419, 431, 443, 476, 494, 527, 544, 636, 648, 663, 713, 764, 768, 795, 833, 865, 890, 909, 922, 923, 926, 937, 953, 971, 976, 976, 1001, 1011, 1045, 1059, 1093, 1101, 1124, 1135, 1168, 1179, 1187, 1193, 1200, 1234, 1248, 1264, 1268, 1290, 1306, 1327, 1334, 1347, 1349, 1367, 1368, 1381, 1388, 1400, 1402, 1404, 1421, 1422, 1466, 1487, 1490, 1491, 1493, 1497, 1507, 1510, 1522, 1529, 1544, 1594, 1767, 3018, 3023, 3025, 3031, 3036, 3047, 3050, 3056, 3066, 3067, 3081, 3085, 3090, 3096, 3102, 3115, 3120, 3136, 3273, 3592
Zero-point energy: 870 kJ/mol
Entropy at 298.15 K (vibrations below 60 cm^-1 counted as 60): 569.1 J/(mol K)
Rotational constants (GHz): 0.565, 0.255, 0.198

39
CC(C)[C@@H]1C[C@H](C(=O)c2ncno2)CCC[C@H](F)N1
C 2.6341 -0.4047 -1.4247
C 2.2299 0.4294 -0.2110
C 3.3005 0.3062 0.8669
C 0.8566 -0.0086 0.3295
C -0.2107 -0.0246 -0.7692
C -1.6527 -0.2290 -0.2512
C -2.2989 -1.2990 -1.0939
O -3.1896 -1.1250 -1.8902
C -1.7436 -2.6843 -0.9108
N -0.8964 -3.0877 -0.0119
C -0.7874 -4.4198 -0.3192
N -1.5084 -4.8112 -1.3315
O -2.1566 -3.6466 -1.7350
C -2.5047 1.0350 -0.2811
C -2.1517 2.0971 0.7556
C -0.7514 2.7097 0.6487
C 0.2397 2.0905 1.6116
F 1.4595 2.8037 1.4408
N 0.4033 0.6937 1.5315
H 3.6555 -0.1670 -1.7202
H 1.9930 -0.2288 -2.2866
H 2.5988 -1.4709 -1.1868
H 2.1584 1.4778 -0.5111
H 4.2708 0.6104 0.4752
H 3.3876 -0.7322 1.1976
H 3.0822 0.9322 1.7285
H 0.9581 -1.0479 0.6595
H -0.1738 0.8854 -1.3697
H 0.0575 -0.8337 -1.4495
H -1.5875 -0.6151 0.7693
H -0.1623 -5.1103 0.2197
H -3.5482 0.7510 -0.1359
H -2.4515 1.4673 -1.2832
H -2.2819 1.6794 1.7574
H -2.8892 2.8945 0.6590
H -0.7880 3.7680 0.9045
H -0.3627 2.6585 -0.3676
H -0.0633 2.3132 2.6355
H 0.8747 0.3432 2.3494